Computed isomers (isolated molecules, 298.15 K)

**C6H7F3O (±0.8 kJ/mol)**

isomer: ΔH relative to the lowest isomer listed (kJ/mol)
O[C@H]1C[C@H]1/C=C/C(F)(F)F: 0.0
O[C@H]1C[C@@H]1/C=C/C(F)(F)F: 0.8
O[C@H]1C[C@H]1/C=C\C(F)(F)F: 7.5
O[C@H]1C[C@@H]1/C=C\C(F)(F)F: 7.5

**C11H18S (±0.9 kJ/mol)**

C=C[C@H](S/C=C/C(=C)C)C(C)C: 0.0
C=C[C@H](S/C=C\C(=C)C)C(C)C: 7.7

**C11H12BNO3 (±3 kJ/mol)**

CCOc1c(B(O)O)ccc2ncccc12: 31.8
OCCc1ccc(B(O)O)c2ncccc12: 0.0
OB(O)c1cccc(COc2cc[nH]c2)c1: 109.0
C=C/C=C(/C(=O)B(O)O)c1ccc(N)cc1: 132.9

**C10H15NO3S (±3 kJ/mol)**

C[S@](=O)COCOCc1ccc(N)cc1: 157.1
CCCNS(=O)(=O)c1cccc(OC)c1: 77.6
O=CC1(S[C@H]2CCCC[C@@H]2[N+](=O)[O-])CC1: 331.4
Cc1ccc(C[C@](N)(O)S(C)(=O)=O)cc1: 0.0
CC(C)CNS(=O)(=O)c1cccc(O)c1: 27.1
CCc1ccc(CS(N)(=O)=O)c(CO)c1: 3.0

**C18H26N2O (±1.3 kJ/mol)**

CC(=O)Nc1ccc(C(C)(C)C)cc1/N=C\C1CCCC1: 8.1
CC(=O)Nc1ccc(C(C)(C)C)cc1/N=C/C1CCCC1: 0.0

**C15H19NO2 (±1.2 kJ/mol)**

O=C(Oc1ccccc1)[C@]12CCCC[C@@H]1NCC2: 7.2
O=C(Oc1ccccc1)[C@]12CCCC[C@H]1NCC2: 0.0

**C7H8F2O2 (±0.9 kJ/mol)**

O=C(/C=C\[C@H]1CO1)CC(F)F: 4.8
O=C(/C=C/[C@H]1CO1)CC(F)F: 0.0

**C12H14FNO2 (±1.1 kJ/mol)**

CN(C)/C(O)=C\C(=O)Cc1ccc(F)cc1: 74.4
CN(C)/C(O)=C/C(=O)Cc1ccc(F)cc1: 0.0